Conformers of C=CC[P@@H]CC(=O)O, calculated (gas phase, atoms numbered as in the SMILES, hydrogens last, machine-learned potential, ±0.1 kcal/mol)

conformer: shape | ΔE (kcal/mol)
1: C1-C2-C3-P4 104°; C2-C3-P4-C5 -56°; C3-P4-C5-C6 -79°; P4-C5-C6-O7 76°; C5-C6-O8-H17 177° | 0.00
2: C1-C2-C3-P4 110°; C2-C3-P4-C5 -176°; C3-P4-C5-C6 47°; P4-C5-C6-O7 76°; C5-C6-O8-H17 178° | 1.19
3: C1-C2-C3-P4 109°; C2-C3-P4-C5 -55°; C3-P4-C5-C6 175°; P4-C5-C6-O7 108°; C5-C6-O8-H17 179° | 1.53
4: C1-C2-C3-P4 111°; C2-C3-P4-C5 -49°; C3-P4-C5-C6 70°; P4-C5-C6-O7 35°; C5-C6-O8-H17 -178° | 1.55
5: C1-C2-C3-P4 -109°; C2-C3-P4-C5 -89°; C3-P4-C5-C6 48°; P4-C5-C6-O7 -91°; C5-C6-O8-H17 -178° | 1.65

17
C=CC[P@@H]CC(=O)O conformer 1, 0.00 kcal/mol
C 0.906 -1.793 1.174
C -0.108 -1.933 0.318
C -1.259 -0.991 0.224
P -1.202 0.153 -1.237
C 0.457 0.953 -0.961
C 0.320 2.007 0.091
O 0.231 1.793 1.275
O 0.266 3.250 -0.425
H 1.730 -2.491 1.183
H 0.927 -0.975 1.883
H -0.098 -2.754 -0.391
H -2.205 -1.529 0.141
H -1.317 -0.353 1.107
H -0.733 -0.788 -2.183
H 0.778 1.395 -1.901
H 1.176 0.210 -0.620
H 0.133 3.847 0.322

17
C=CC[P@@H]CC(=O)O conformer 2, 1.19 kcal/mol
C 1.600 -1.443 2.130
C 1.433 -0.180 1.739
C 0.805 0.214 0.440
P -0.851 0.981 0.771
C -1.469 1.264 -0.961
C -1.294 0.077 -1.852
O -1.976 -0.914 -1.842
O -0.231 0.215 -2.677
H 2.040 -1.679 3.088
H 1.302 -2.270 1.500
H 1.732 0.626 2.398
H 0.721 -0.648 -0.221
H 1.409 0.971 -0.065
H -1.550 -0.225 0.989
H -0.956 2.132 -1.369
H -2.532 1.482 -0.877
H -0.183 -0.603 -3.189

17
C=CC[P@@H]CC(=O)O conformer 3, 1.53 kcal/mol
C 1.807 -1.198 1.417
C 1.917 -0.294 0.442
C 1.473 -0.510 -0.964
P -0.026 0.468 -1.466
C -1.190 -0.074 -0.121
C -2.483 0.674 -0.203
O -3.539 0.225 -0.562
O -2.333 1.966 0.168
H 1.405 -2.184 1.224
H 2.125 -0.978 2.425
H 2.323 0.685 0.671
H 1.244 -1.561 -1.146
H 2.256 -0.225 -1.670
H 0.363 1.689 -0.870
H -0.734 0.071 0.857
H -1.406 -1.129 -0.274
H -3.202 2.375 0.072

17
C=CC[P@@H]CC(=O)O conformer 4, 1.55 kcal/mol
C -1.401 1.469 -0.372
C -1.387 0.441 0.477
C -1.519 -0.984 0.062
P 0.003 -2.027 0.270
C 1.286 -0.948 -0.514
C 1.669 0.312 0.212
O 1.730 0.450 1.405
O 2.014 1.294 -0.647
H -1.542 1.316 -1.435
H -1.272 2.484 -0.028
H -1.230 0.624 1.534
H -2.292 -1.493 0.642
H -1.809 -1.055 -0.988
H 0.290 -1.670 1.605
H 2.196 -1.546 -0.592
H 0.982 -0.711 -1.533
H 2.281 2.045 -0.101